Proton affinities of c1cc2cnnnc2o1 (calculated, gas phase, 298.15 K, from a machine-learned potential, ±0.5 kcal/mol)

ion formed: atom; proton affinity (kcal/mol)
c1cc2cn[nH+]nc2o1: N; 216.0
c1cc2c[nH+]nnc2o1: N; 212.5
c1cc2cnn[nH+]c2o1: N; 206.4